# Computed isomers (gas phase, 298.15 K)

## C8H15ClN2O (±0.01 eV)

| isomer | enthalpy above the lowest of these (eV) |
| --- | --- |
| CC(C)[C@@H]1C[C@@H](C(N)=O)[C@H](Cl)N1 | 0.043 |
| CC(C)[C@@H]1C[C@@H](C(N)=O)[C@@H](Cl)N1 | 0.102 |
| CC(C)[C@@H]1C[C@H](C(N)=O)[C@@H](Cl)N1 | 0.000 |
| CC(C)[C@@H]1C[C@H](C(N)=O)[C@H](Cl)N1 | 0.119 |

## C4H6N2O (±0.014 eV)

| isomer | enthalpy above the lowest of these (eV) |
| --- | --- |
| N#CC[C@@H]1C[N@@]1O | 2.174 |
| N#C[C@@H](N)CC=O | 0.000 |
| N#CC/N=C/CO | 0.497 |

## C3H4N2O3 (±0.016 eV)

| isomer | enthalpy above the lowest of these (eV) |
| --- | --- |
| CC(=O)/N=C\[N+](=O)[O-] | 0.000 |
| C=NC(=O)C[N+](=O)[O-] | 0.172 |

## C8H11NO2 (±0.009 eV)

| isomer | enthalpy above the lowest of these (eV) |
| --- | --- |
| NCC/C(O)=C\c1ccco1 | 0.094 |
| NCC/C(O)=C/c1ccco1 | 0.000 |

## C7H14O2S (±0.02 eV)

| isomer | enthalpy above the lowest of these (eV) |
| --- | --- |
| CCO[C@@H]1CC[C@@H](OC)S1 | 0.000 |
| CS(=O)(=O)CCC1CCC1 | 0.324 |

## C10H14ClNO2 (±0.01 eV)

| isomer | enthalpy above the lowest of these (eV) |
| --- | --- |
| NC[C@@H](O)[C@H](O)Cc1ccc(Cl)cc1 | 0.000 |
| NC[C@@H](O)[C@@H](O)Cc1ccc(Cl)cc1 | 0.104 |